Effects of one substituent, calculated (isolated molecules, 298.15 K, from a machine-learned potential, ±0.5 kcal/mol)

**Bond dissociation enthalpy**

substituent: molecule | product | bond dissociation enthalpy (kcal/mol)
- H: CSCc1ccncc1 | C[S] + [CH2]c1ccncc1 | 62.2
- acetoxy: CC(=O)OCSCc1ccncc1 | CC(=O)OC[S] + [CH2]c1ccncc1 | 63.9
- benzyl: c1ccc(CCSCc2ccncc2)cc1 | [S]CCc1ccccc1 + [CH2]c1ccncc1 | 64.6
- 4-cyanophenyl: N#Cc1ccc(CSCc2ccncc2)cc1 | N#Cc1ccc(C[S])cc1 + [CH2]c1ccncc1 | 65.5
- 4-pyridyl: c1cc(CSCc2ccncc2)ccn1 | [CH2]c1ccncc1 + [S]Cc1ccncc1 | 65.5
- 4-chlorophenyl: Clc1ccc(CSCc2ccncc2)cc1 | [S]Cc1ccc(Cl)cc1 + [CH2]c1ccncc1 | 65.7
- 2-thienyl: c1csc(CSCc2ccncc2)c1 | [S]Cc1cccs1 + [CH2]c1ccncc1 | 66.3

- 2-furyl: C=C(O)Cc1ccco1 | C=C(O)[CH]c1ccco1 + [H] | 76.7
- carboxy: C=C(O)CC(=O)O | C=C(O)[CH]C(=O)O + [H] | 78.6
- hydroxy: C=C(O)CO | C=C(O)[CH]O + [H] | 82.3
- phenyl: C=C(O)Cc1ccccc1 | C=C(O)[CH]c1ccccc1 + [H] | 83.3
- 4-methoxyphenyl: C=C(O)Cc1ccc(OC)cc1 | C=C(O)[CH]c1ccc(OC)cc1 + [H] | 83.9
- 4-methylphenyl: C=C(O)Cc1ccc(C)cc1 | C=C(O)[CH]c1ccc(C)cc1 + [H] | 84.1
- methoxy: C=C(O)COC | C=C(O)[CH]OC + [H] | 84.2
- phenoxy: C=C(O)COc1ccccc1 | C=C(O)[CH]Oc1ccccc1 + [H] | 84.3
- 4-pyridyl: C=C(O)Cc1ccncc1 | C=C(O)[CH]c1ccncc1 + [H] | 84.6
- dimethylamino: C=C(O)CN(C)C | C=C(O)[CH]N(C)C + [H] | 86.1
- aminomethyl: C=C(O)CCN | C=C(O)[CH]CN + [H] | 86.8
- methylsulfinyl: C=C(O)CS(C)=O | C=C(O)[CH]S(C)=O + [H] | 87.2
- silyl: C=C(O)C[SiH3] | C=C(O)[CH][SiH3] + [H] | 87.6
- allyl: C=CCCC(=C)O | C=CC[CH]C(=C)O + [H] | 88.7
- ethyl: C=C(O)CCC | C=C(O)[CH]CC + [H] | 88.7
- chloromethyl: C=C(O)CCCl | C=C(O)[CH]CCl + [H] | 88.9
- benzyl: C=C(O)CCc1ccccc1 | C=C(O)[CH]Cc1ccccc1 + [H] | 89.5
- H: C=C(C)O | [CH2]C(=C)O + [H] | 90.2
- 2-oxopropyl: C=C(O)CCC(C)=O | C=C(O)[CH]CC(C)=O + [H] | 90.7
- hydroxymethyl: C=C(O)CCO | C=C(O)[CH]CO + [H] | 90.7

**Deprotonation enthalpy**

substituent: molecule | product | deprotonation enthalpy (kcal/mol)
- 2-furyl: O=C(Cc1ccco1)C(O)OC(F)(F)F | O=C([CH-]c1ccco1)C(O)OC(F)(F)F | 329.4
- cyanomethyl: N#CCCC(=O)C(O)OC(F)(F)F | N#CC[CH-]C(=O)C(O)OC(F)(F)F | 330.9
- hydroxy: O=C(CO)C(O)OC(F)(F)F | O=C([CH-]O)C(O)OC(F)(F)F | 337.2
- methoxy: COCC(=O)C(O)OC(F)(F)F | CO[CH-]C(=O)C(O)OC(F)(F)F | 341.3
- methyl: CCC(=O)C(O)OC(F)(F)F | C[CH-]C(=O)C(O)OC(F)(F)F | 343.9
- H: CC(=O)C(O)OC(F)(F)F | [CH2-]C(=O)C(O)OC(F)(F)F | 344.4